# Tautomeric equilibria, computed (gas phase, 298.15 K, machine-learned potential, ±0.015 eV)

| tautomer A | tautomer B | ΔH (A to B) (eV) | ΔG (A to B) (eV) |
| --- | --- | --- | --- |
| C#CC(=S)CSC | C#CC(S)=CSC | -0.076 | -0.094 |
| O=C1OC(S)CC1F | OC1=C(F)CC(S)O1 | 1.215 | 1.178 |
| CC(=O)OC=CS | CC(=O)OCC=S | 0.126 | 0.150 |
| CC(=O)OC=CS | C=C(O)OCC=S | 1.278 | 1.310 |
| CC(=O)OC=CS | C=C(O)OC=CS | 1.122 | 1.147 |
| CC(C)CC(=O)NCN | CC(C)CC(O)=NCN | 0.531 | 0.555 |
| CC(C)CC(=O)NCN | CC(C)C=C(O)NCN | 1.158 | 1.171 |
| COC1=NNCC1 | COC1=CCNN1 | 0.730 | 0.726 |
| C#CC(N)C(=O)OCC | C#CC(N)=C(O)OCC | 0.797 | 0.797 |
| C#CC(N)C(=O)OCC | C#CC(=N)C(O)OCC | 0.733 | 0.741 |